Heats of reaction, computed (isolated molecules, 298.15 K, ±0.03 eV):

{"reaction": "COC(=O)CC(CN)B(O)O + methane (C) -> ethylamine (CCN) + COC(=O)CCB(O)O", "type": "exchange of groups with methane", "reaction_enthalpy_ev": 0.185}
{"reaction": "COC(=O)CC(CN)B(O)O + chlorine (ClCl) -> NCC(CC(=O)OCCl)B(O)O + hydrogen chloride (Cl)", "type": "chlorination of a saturated carbon", "reaction_enthalpy_ev": -1.286}
{"reaction": "COC(=O)CC(CN)B(O)O + chlorine (ClCl) -> COC(=O)CC(B(O)O)C(N)Cl + hydrogen chloride (Cl)", "type": "chlorination of a saturated carbon", "reaction_enthalpy_ev": -1.461}
{"reaction": "COC(=O)CC(CN)B(O)O + water (O) -> methanol (CO) + NCC(CC(=O)O)B(O)O", "type": "hydrolysis of the C(=O)-O bond", "reaction_enthalpy_ev": 0.208}
{"reaction": "COC(=O)CC(CN)B(O)O + methane (C) -> CCC(CN)B(O)O + methyl formate (COC=O)", "type": "exchange of groups with methane", "reaction_enthalpy_ev": 0.468}
{"reaction": "COC(=O)CC(CN)SC + chlorine (ClCl) -> COC(=O)C(Cl)C(CN)SC + hydrogen chloride (Cl)", "type": "chlorination of a saturated carbon", "reaction_enthalpy_ev": -1.131}
{"reaction": "COC(=O)CC(CN)SC + water (O) -> methanol (CO) + CSC(CN)CC(=O)O", "type": "hydrolysis of the C(=O)-O bond", "reaction_enthalpy_ev": 0.232}
{"reaction": "COC(=O)CC(CN)SC + methane (C) -> methyl acetate (COC(C)=O) + CSC(C)CN", "type": "exchange of groups with methane", "reaction_enthalpy_ev": 0.116}
{"reaction": "COC(=O)CC(CN)SC + methane (C) -> methylamine (CN) + COC(=O)CC(C)SC", "type": "exchange of groups with methane", "reaction_enthalpy_ev": 0.240}
{"reaction": "COC(=O)CC(CN)SC + chlorine (ClCl) -> COC(=O)CC(Cl)(CN)SC + hydrogen chloride (Cl)", "type": "chlorination of a saturated carbon", "reaction_enthalpy_ev": -1.319}
{"reaction": "COC(=O)CC(CN)SC + hydrogen peroxide (OO) -> COC(=O)CC(CN)S(C)=O + water (O)", "type": "oxidation of the sulfur atom with hydrogen peroxide", "reaction_enthalpy_ev": -2.297}
{"reaction": "COC(C)CN + chlorine (ClCl) -> COC(C)(Cl)CN + hydrogen chloride (Cl)", "type": "chlorination of a saturated carbon", "reaction_enthalpy_ev": -1.559}
{"reaction": "COC(C)CN + chlorine (ClCl) -> CC(CN)OCCl + hydrogen chloride (Cl)", "type": "chlorination of a saturated carbon", "reaction_enthalpy_ev": -1.425}
{"reaction": "COC(C)CN + methane (C) -> ethylamine (CCN) + CCOC", "type": "exchange of groups with methane", "reaction_enthalpy_ev": 0.278}
{"reaction": "COC(C)CN + methane (C) -> ethane (CC) + COCCN", "type": "exchange of groups with methane", "reaction_enthalpy_ev": 0.254}
{"reaction": "COC(CN)CC(=O)O + methylamine (CN) -> CNC(=O)CC(CN)OC + water (O)", "type": "condensation of the acid with methylamine", "reaction_enthalpy_ev": -0.319}
{"reaction": "COC(CN)CC(=O)O + methane (C) -> propionic acid (CCC(=O)O) + COCCN", "type": "exchange of groups with methane", "reaction_enthalpy_ev": 0.245}
{"reaction": "COC(CN)CC(=O)O -> COC(C)CN + carbon dioxide (O=C=O)", "type": "loss of carbon dioxide", "reaction_enthalpy_ev": -0.283}
{"reaction": "COC(CN)CC(=O)O + chlorine (ClCl) -> COC(Cl)(CN)CC(=O)O + hydrogen chloride (Cl)", "type": "chlorination of a saturated carbon", "reaction_enthalpy_ev": -1.468}
{"reaction": "COC(CN)CC(=O)O + chlorine (ClCl) -> COC(CN)C(Cl)C(=O)O + hydrogen chloride (Cl)", "type": "chlorination of a saturated carbon", "reaction_enthalpy_ev": -0.997}
{"reaction": "COC(CN)CC(=O)O + methane (C) -> CCC(CN)OC + formic acid (O=CO)", "type": "exchange of groups with methane", "reaction_enthalpy_ev": 0.475}
{"reaction": "COC(CN)CC(=O)O + methanol (CO) -> COC(=O)CC(CN)OC + water (O)", "type": "esterification with methanol", "reaction_enthalpy_ev": -0.187}